# Bond strengths (computed, isolated molecules, 298.15 K, some bonds left out, ±0.02 eV)

## OCc1cncnn1

bond: radicals formed; bond dissociation enthalpy (eV)
C-H: OCc1cn[c]nn1 + [H] (hydrogen atom); 4.818
O-H: [O]Cc1cncnn1 + [H] (hydrogen atom); 4.615
C-H: OCc1[c]ncnn1 + [H] (hydrogen atom); 4.548
C-C: [CH2]O + [c]1cncnn1; 4.266
C-O: [OH] (hydroxyl radical) + [CH2]c1cncnn1; 3.629
C-H: O[CH]c1cncnn1 + [H] (hydrogen atom); 3.425

## OCc1cnncn1

C-H: OCc1cnn[c]n1 + [H] (hydrogen atom); 4.797
C-H: OCc1[c]nncn1 + [H] (hydrogen atom); 4.704
O-H: [O]Cc1cnncn1 + [H] (hydrogen atom); 4.630
C-C: [CH2]O + [c]1cnncn1; 4.143
C-O: [OH] (hydroxyl radical) + [CH2]c1cnncn1; 3.626
C-H: O[CH]c1cnncn1 + [H] (hydrogen atom); 3.366

## OCc1conn1

C-C: [CH2]O + [c]1conn1; 4.732
O-H: [O]Cc1conn1 + [H] (hydrogen atom); 4.595
C-H: O[CH]c1conn1 + [H] (hydrogen atom); 3.690
C-O: [OH] (hydroxyl radical) + [CH2]c1conn1; 3.594

## OCc1n[nH]nc1S

C-C: [CH2]O + Sc1[c]n[nH]n1; 4.742
O-H: [O]Cc1n[nH]nc1S + [H] (hydrogen atom); 4.621
N-H: OCC1=N[N]N=C1S + [H] (hydrogen atom); 4.327
C-S: OCc1[c]n[nH]n1 + [SH] (sulfanyl radical); 4.137
C-H: O[CH]c1n[nH]nc1S + [H] (hydrogen atom); 3.661
C-O: [OH] (hydroxyl radical) + [CH2]c1n[nH]nc1S; 3.654
S-H: OCc1n[nH]nc1[S] + [H] (hydrogen atom); 3.509

## OCc1nc(F)ns1

C-F: OCc1n[c]ns1 + [F] (fluorine atom); 5.582
O-H: [O]Cc1nc(F)ns1 + [H] (hydrogen atom); 4.599
C-C: [CH2]O + Fc1n[c]sn1; 4.463
C-O: [OH] (hydroxyl radical) + [CH2]c1nc(F)ns1; 3.536
C-H: O[CH]c1nc(F)ns1 + [H] (hydrogen atom); 3.428

## OCc1nc[nH]n1

C-H: OCc1n[c][nH]n1 + [H] (hydrogen atom); 5.136
C-C: [CH2]O + [c]1nc[nH]n1; 4.675
O-H: [O]Cc1nc[nH]n1 + [H] (hydrogen atom); 4.651
N-H: OCC1=N[N]C=N1 + [H] (hydrogen atom); 4.618
C-O: [OH] (hydroxyl radical) + [CH2]c1nc[nH]n1; 3.663
C-H: O[CH]c1nc[nH]n1 + [H] (hydrogen atom); 3.632